Calculated electron affinities of radicals (gas phase, 298.15 K, ±2 kJ/mol):

{"radical": "C[Si](C)(C)N([CH]C#N)C(=O)O", "anion": "C[Si](C)(C)N([CH-]C#N)C(=O)O", "electron_affinity_kj_per_mol": 166}
{"radical": "[NH]c1ccc(-c2ccco2)cc1", "anion": "[NH-]c1ccc(-c2ccco2)cc1", "electron_affinity_kj_per_mol": 178}
{"radical": "[CH2]C(=O)c1ccccc1-c1ccccc1", "anion": "[CH2-]C(=O)c1ccccc1-c1ccccc1", "electron_affinity_kj_per_mol": 204}
{"radical": "N#CC(O)(C[S])C(F)(F)F", "anion": "N#CC(O)(C[S-])C(F)(F)F", "electron_affinity_kj_per_mol": 321}
{"radical": "C[Si](C)(C)N(CC#N)C([O])=O", "anion": "C[Si](C)(C)N(CC#N)C(=O)[O-]", "electron_affinity_kj_per_mol": 395}